## Computed bond dissociation enthalpies (isolated molecules, 298.15 K, some bonds left out, machine-learned potential, ±0.5 kcal/mol)

### O=[N+]([O-])c1ccc(CO)nn1

bond	radicals formed	bond dissociation enthalpy (kcal/mol)
C-H	O=[N+]([O-])c1[c]cc(CO)nn1 + [H]	114.2
C-H	O=[N+]([O-])c1c[c]c(CO)nn1 + [H]	112.7
O-H	[O]Cc1ccc([N+](=O)[O-])nn1 + [H]	106.1
C-C	O=[N+]([O-])c1cc[c]nn1 + [CH2]O	100.1
C-O	[CH2]c1ccc([N+](=O)[O-])nn1 + [OH]	83.6
C-H	O=[N+]([O-])c1ccc([CH]O)nn1 + [H]	78.1
C-N	O=[N+][O-] + OCc1cc[c]nn1	64.7

### CC(=O)NC1CC(=O)N(C)C1

bond	radicals formed	bond dissociation enthalpy (kcal/mol)
N-H	CC(=O)[N]C1CC(=O)N(C)C1 + [H]	107.9
C-H	[CH2]C(=O)NC1CC(=O)N(C)C1 + [H]	98.4
C-N	C[C]=O + CN1CC([NH])CC1=O	96.9
C-H	CC(=O)NC1[CH]C(=O)N(C)C1 + [H]	96.7
C-N	CC(=O)NC1C[N]C(=O)C1 + [CH3]	94.8
C-N	CC([NH])=O + CN1C[CH]CC1=O	94.7
C-H	CC(=O)N[C]1CC(=O)N(C)C1 + [H]	93.4
C-H	[CH2]N1CC(NC(C)=O)CC1=O + [H]	93.1
C-H	CC(=O)NC1[CH]N(C)C(=O)C1 + [H]	93.0
C-C	[CH3] + CN1CC(N[C]=O)CC1=O	88.9

### NCc1ncccc1N

bond	radicals formed	bond dissociation enthalpy (kcal/mol)
C-H	NCc1nc[c]cc1N + [H]	112.8
C-H	NCc1ncc[c]c1N + [H]	112.4
C-H	NCc1n[c]ccc1N + [H]	108.4
C-N	NCc1[c]cccn1 + [NH2]	106.8
N-H	[NH]Cc1ncccc1N + [H]	101.1
C-C	[CH2]N + Nc1[c]nccc1	94.0
N-H	[NH]c1cccnc1CN + [H]	93.3
C-H	N[CH]c1ncccc1N + [H]	79.4
C-N	[NH2] + [CH2]c1ncccc1N	76.6

### CP(C)N(N)C1CCOC1

bond	radicals formed	bond dissociation enthalpy (kcal/mol)
C-H	[CH2]P(C)N(N)C1CCOC1 + [H]	99.2
C-H	CP(C)N(N)C1[CH]COC1 + [H]	98.1
C-H	CP(C)N(N)C1[CH]OCC1 + [H]	95.1
C-H	CP(C)N(N)C1C[CH]OC1 + [H]	94.9
C-H	CP(C)N(N)[C]1CCOC1 + [H]	92.2
N-H	CP(C)N([NH])C1CCOC1 + [H]	79.7
C-P	[CH3] + C[P]N(N)C1CCOC1	71.9
C-N	CP(C)[N]N + [CH]1CCOC1	64.9
N-P	C[P]C + N[N]C1CCOC1	57.1
N-N	CP(C)[N]C1CCOC1 + [NH2]	55.6

### CP(c1ccncc1N)C(F)CC(=O)c1ccccc1

bond	radicals formed	bond dissociation enthalpy (kcal/mol)
C-H	CP(c1ccncc1N)C(F)CC(=O)c1c[c]ccc1 + [H]	112.9
C-H	CP(c1ccncc1N)C(F)CC(=O)c1cc[c]cc1 + [H]	112.8
C-H	CP(c1ccncc1N)C(F)CC(=O)c1[c]cccc1 + [H]	111.9
C-H	CP(c1[c]cncc1N)C(F)CC(=O)c1ccccc1 + [H]	111.7
C-H	CP(c1c[c]ncc1N)C(F)CC(=O)c1ccccc1 + [H]	108.2
C-F	CP([CH]CC(=O)c1ccccc1)c1ccncc1N + [F]	106.9
C-N	CP(c1[c]cncc1)C(F)CC(=O)c1ccccc1 + [NH2]	106.1
C-H	CP(c1ccn[c]c1N)C(F)CC(=O)c1ccccc1 + [H]	106.0
C-C	CP(c1ccncc1N)C(F)C[C]=O + [c]1ccccc1	99.9
C-H	[CH2]P(c1ccncc1N)C(F)CC(=O)c1ccccc1 + [H]	98.3
C-H	CP([C](F)CC(=O)c1ccccc1)c1ccncc1N + [H]	93.6
N-H	CP(c1ccncc1[NH])C(F)CC(=O)c1ccccc1 + [H]	90.9
C-H	CP(c1ccncc1N)C(F)[CH]C(=O)c1ccccc1 + [H]	90.9
C-P	C[P]C(F)CC(=O)c1ccccc1 + Nc1[c]ccnc1	89.4
C-C	[CH2]C(F)P(C)c1ccncc1N + O=[C]c1ccccc1	85.2
C-C	CP([CH]F)c1ccncc1N + [CH2]C(=O)c1ccccc1	84.3
C-P	[CH3] + Nc1cnccc1[P]C(F)CC(=O)c1ccccc1	74.4
C-P	C[P]c1ccncc1N + O=C(C[CH]F)c1ccccc1	70.2

### FC(F)(F)OC1C=C1

bond	radicals formed	bond dissociation enthalpy (kcal/mol)
C-F	[F] + F[C](F)OC1C=C1	128.2
C-H	FC(F)(F)OC1[C]=C1 + [H]	110.7
C-O	[O]C(F)(F)F + [CH]1C=C1	104.4
C-H	FC(F)(F)O[C]1C=C1 + [H]	103.9
C-O	F[C](F)F + [O]C1C=C1	95.3

### C=C(C)OCC(F)(F)C1COSC1

bond	radicals formed	bond dissociation enthalpy (kcal/mol)
C-F	C=C(C)OC[C](F)C1COSC1 + [F]	121.1
C-H	[CH]=C(C)OCC(F)(F)C1COSC1 + [H]	113.2
C-O	C=[C]C + [O]CC(F)(F)C1COSC1	98.9
C-H	C=C(C)OCC(F)(F)[C]1COSC1 + [H]	98.4
C-H	C=C(C)O[CH]C(F)(F)C1COSC1 + [H]	97.3
C-H	C=C(C)OCC(F)(F)C1[CH]OSC1 + [H]	96.1
C-C	C=C(C)OC[C](F)F + [CH]1COSC1	93.9
C-C	[CH2]OC(=C)C + F[C](F)C1COSC1	92.6
C-H	[CH2]C(=C)OCC(F)(F)C1COSC1 + [H]	91.7
C-H	C=C(C)OCC(F)(F)C1[CH]SOC1 + [H]	90.8

### CC(C)C(=O)C1CCCN1

bond	radicals formed	bond dissociation enthalpy (kcal/mol)
C-H	[CH2]C(C)C(=O)C1CCCN1 + [H]	102.1
C-H	CC(C)C(=O)C1C[CH]CN1 + [H]	98.5
C-H	CC(C)C(=O)C1[CH]CCN1 + [H]	97.6
N-H	CC(C)C(=O)C1CCC[N]1 + [H]	93.2
C-H	CC(C)C(=O)C1CC[CH]N1 + [H]	91.9
C-H	C[C](C)C(=O)C1CCCN1 + [H]	88.2
C-C	C[CH]C + O=[C]C1CCCN1	82.1
C-C	[CH3] + C[CH]C(=O)C1CCCN1	80.1
C-C	CC(C)[C]=O + [CH]1CCCN1	76.4
C-H	CC(C)C(=O)[C]1CCCN1 + [H]	74.0